Proton affinities of COC(=O)CC=N (computed, isolated molecules, 298.15 K, ±0.019 eV):

ion formed: atom; proton affinity (eV)
- COC(=O)CC=[NH2+]: N; 9.672